# Effects of one substituent (computed, gas phase, 298.15 K, machine-learned potential, ±0.6 kcal/mol)

## Bond dissociation enthalpy

substituent    molecule                 product                       bond dissociation enthalpy (kcal/mol)
dimethylamino  CN(C)CC(=O)OCC(N)=O      CN(C)C[C]=O + NC(=O)C[O]      97.2
cyclopropyl    NC(=O)COC(=O)CC1CC1      NC(=O)C[O] + O=[C]CC1CC1      98.1
methyl         CCC(=O)OCC(N)=O          CC[C]=O + NC(=O)C[O]          98.1
ethyl          CCCC(=O)OCC(N)=O         CCC[C]=O + NC(=O)C[O]         98.1
hydroxy        NC(=O)COC(=O)CO          NC(=O)C[O] + O=[C]CO          99.0
methylthio     CSCC(=O)OCC(N)=O         CSC[C]=O + NC(=O)C[O]         99.5
cyano          N#CCC(=O)OCC(N)=O        N#CC[C]=O + NC(=O)C[O]        99.6
benzyl         NC(=O)COC(=O)CCc1ccccc1  NC(=O)C[O] + O=[C]CCc1ccccc1  100.1

substituent    molecule            product                     bond dissociation enthalpy (kcal/mol)
bromo          CC(C)C(C)CCBr       C[CH]C(C)C + [CH2]CBr       84.7
H              CCC(C)C(C)C         [CH2]C + C[CH]C(C)C         85.5
hydroxymethyl  CC(C)C(C)CCCO       C[CH]C(C)C + [CH2]CCO       85.8
amino          CC(C)C(C)CCN        C[CH]C(C)C + [CH2]CN        86.2
acetyl         CC(=O)CCC(C)C(C)C   [CH2]CC(C)=O + C[CH]C(C)C   86.3
carboxy        CC(C)C(C)CCC(=O)O   C[CH]C(C)C + [CH2]CC(=O)O   86.5
methoxy        COCCC(C)C(C)C       [CH2]COC + C[CH]C(C)C       87.1
acetoxy        CC(=O)OCCC(C)C(C)C  [CH2]COC(C)=O + C[CH]C(C)C  87.3

## Hydration of the carbonyl group with O

substituent     molecule                    product                       reaction enthalpy (kcal/mol)
bromo           COc1ccc(CC(=O)CBr)cc1       COc1ccc(CC(O)(O)CBr)cc1       -8.5
acetoxy         COc1ccc(CC(=O)COC(C)=O)cc1  COc1ccc(CC(O)(O)COC(C)=O)cc1  -7.7
2-hydroxyethyl  COc1ccc(CC(=O)CCCO)cc1      COc1ccc(CC(O)(O)CCCO)cc1      -7.6
propargyl       C#CCCC(=O)Cc1ccc(OC)cc1     C#CCCC(O)(O)Cc1ccc(OC)cc1     -7.2
H               COc1ccc(CC(C)=O)cc1         COc1ccc(CC(C)(O)O)cc1         -6.9
silyl           COc1ccc(CC(=O)C[SiH3])cc1   COc1ccc(CC(O)(O)C[SiH3])cc1   -4.9